Enthalpies of isomers, calculated (isolated molecules, 298.15 K)

C5H5N3OS2 (±0.9 kJ/mol)

isomer: ΔH relative to the lowest isomer listed (kJ/mol)
- O/N=C\Sc1cncnc1S: 0
- O/N=C/Sc1cncnc1S: 10

C12H12N2O2 (±3 kJ/mol)

- CC(=O)Nc1cc2cccc(C(C)=O)c2[nH]1: 0
- CC(=O)Nc1cccc2cc(C(C)=O)[nH]c12: 6
- CC(=O)Oc1ccc(-c2ccc(N)cc2)[nH]1: 75
- C#Cc1cccc(NC(=O)CNC(C)=O)c1: 162
- C#CCC(=O)Nc1cccc(NC(C)=O)c1: 169
- CCc1ccc(-c2ccc([N+](=O)[O-])cc2)[nH]1: 342

C13H21N5O2S2 (±1.3 kJ/mol)

- C[C@](C(=O)O)(c1nnc[nH]1)N(N)C[C@H]1CCSC[C@@H]2S[C@H]2C1: 0
- C[C@](C(=O)O)(c1nnc[nH]1)N(N)C[C@H]1CCSC[C@H]2S[C@H]2C1: 8
- C[C@](C(=O)O)(c1nnc[nH]1)N(N)C[C@H]1CCSC[C@@H]2S[C@@H]2C1: 11
- C[C@](C(=O)O)(c1nnc[nH]1)N(N)C[C@H]1CCSC[C@H]2S[C@@H]2C1: 18

C8H11NO (±0.8 kJ/mol)

- CCCC(=O)/C=C/CC#N: 0
- CCCC(=O)/C=C\CC#N: 6